Computed conformers (gas phase, atoms numbered as in the SMILES, hydrogens last, ±0.4 kJ/mol)

CS(=O)(=O)C/N=C\CCO

conformer	shape	relative energy (kJ/mol)
1	C1-S2-C5-N6 59°; S2-C5-N6-C7 110°; N6-C7-C8-C9 -75°; C7-C8-C9-O10 -44°; C8-C9-O10-H21 95°; hydrogen bond O10-H···O4 2.03 Å	0.00
2	C1-S2-C5-N6 -57°; S2-C5-N6-C7 -90°; N6-C7-C8-C9 125°; C7-C8-C9-O10 63°; C8-C9-O10-H21 -174°	5.99
3	C1-S2-C5-N6 -57°; S2-C5-N6-C7 -89°; N6-C7-C8-C9 123°; C7-C8-C9-O10 180°; C8-C9-O10-H21 76°	7.60
4	C1-S2-C5-N6 -56°; S2-C5-N6-C7 -91°; N6-C7-C8-C9 -101°; C7-C8-C9-O10 66°; C8-C9-O10-H21 -72°	8.44
5	C1-S2-C5-N6 -56°; S2-C5-N6-C7 -90°; N6-C7-C8-C9 125°; C7-C8-C9-O10 61°; C8-C9-O10-H21 74°	8.79

COC(=O)CCCCCc1ccccc1

conformer	shape	relative energy (kJ/mol)
1	C1-O2-C3-O4 2°; O2-C3-C5-C6 114°; C3-C5-C6-C7 -67°; C5-C6-C7-C8 174°; C6-C7-C8-C9 -69°	0.00
2	C1-O2-C3-O4 -1°; O2-C3-C5-C6 164°; C3-C5-C6-C7 -69°; C5-C6-C7-C8 179°; C6-C7-C8-C9 -179°	3.35
3	C1-O2-C3-O4 0°; O2-C3-C5-C6 180°; C3-C5-C6-C7 -178°; C5-C6-C7-C8 179°; C6-C7-C8-C9 -179°	4.21
4	C1-O2-C3-O4 -1°; O2-C3-C5-C6 162°; C3-C5-C6-C7 -70°; C5-C6-C7-C8 177°; C6-C7-C8-C9 63°	4.23
5	C1-O2-C3-O4 -1°; O2-C3-C5-C6 167°; C3-C5-C6-C7 -71°; C5-C6-C7-C8 -177°; C6-C7-C8-C9 -66°	5.59

COc1ccc2cccc(S(C)(=O)=O)c2c1

conformer	shape	relative energy (kJ/mol)
1	C1-O2-C3-C4 178°; C9-C10-S11-C12 106°	0.00
2	C1-O2-C3-C4 2°; C9-C10-S11-C12 108°	10.46

NN[C@H]1OC[C@H](O)[C@](F)(S)[C@@H]1[N+](=O)[O-]

conformer	shape	relative energy (kJ/mol)
1	H15-N1-N2-C3 32°; N1-N2-C3-O4 -51°; C5-C6-O7-H22 179°; C6-C8-S10-H23 -160°; C8-C11-N12-O13 118°; N2 on C3 equatorial; O7 on C6 equatorial; F9 on C8 equatorial; S10 on C8 axial; N12 on C11 equatorial	0.00
2	H15-N1-N2-C3 -29°; N1-N2-C3-O4 50°; C5-C6-O7-H22 -65°; C6-C8-S10-H23 -21°; C8-C11-N12-O13 -56°; N2 on C3 axial; O7 on C6 axial; F9 on C8 axial; S10 on C8 equatorial; N12 on C11 axial; hydrogen bond O7-H···O13 1.92 Å	5.65
3	H15-N1-N2-C3 138°; N1-N2-C3-O4 -76°; C5-C6-O7-H22 169°; C6-C8-S10-H23 36°; C8-C11-N12-O13 -66°; N2 on C3 equatorial; O7 on C6 equatorial; F9 on C8 equatorial; S10 on C8 axial; N12 on C11 equatorial	8.99
4	H15-N1-N2-C3 -83°; N1-N2-C3-O4 59°; C5-C6-O7-H22 -65°; C6-C8-S10-H23 -19°; C8-C11-N12-O13 128°; N2 on C3 axial; O7 on C6 axial; F9 on C8 axial; S10 on C8 equatorial; N12 on C11 axial; hydrogen bond O7-H···O14 1.91 Å	11.31

NN[C@H]1OC[C@H](O)[C@@](F)(S)[C@H]1[N+](=O)[O-]

conformer	shape	relative energy (kJ/mol)
1	H15-N1-N2-C3 -31°; N1-N2-C3-O4 57°; C5-C6-O7-H22 -178°; C6-C8-S10-H23 170°; C8-C11-N12-O13 -168°; N2 on C3 axial; O7 on C6 axial; F9 on C8 equatorial; S10 on C8 axial; N12 on C11 equatorial	0.00
2	H15-N1-N2-C3 86°; N1-N2-C3-O4 58°; C5-C6-O7-H22 -64°; C6-C8-S10-H23 -32°; C8-C11-N12-O13 -129°; N2 on C3 equatorial; O7 on C6 equatorial; F9 on C8 axial; S10 on C8 equatorial; N12 on C11 axial	0.79
3	H15-N1-N2-C3 155°; N1-N2-C3-O4 66°; C5-C6-O7-H22 -178°; C6-C8-S10-H23 169°; C8-C11-N12-O13 -165°; N2 on C3 axial; O7 on C6 axial; F9 on C8 equatorial; S10 on C8 axial; N12 on C11 equatorial	4.81
4	H15-N1-N2-C3 85°; N1-N2-C3-O4 56°; C5-C6-O7-H22 -74°; C6-C8-S10-H23 41°; C8-C11-N12-O13 -151°; N2 on C3 equatorial; O7 on C6 equatorial; F9 on C8 axial; S10 on C8 equatorial; N12 on C11 axial	8.34
5	H15-N1-N2-C3 83°; N1-N2-C3-O4 -55°; C5-C6-O7-H22 -173°; C6-C8-S10-H23 61°; C8-C11-N12-O13 -132°; N2 on C3 equatorial; O7 on C6 equatorial; F9 on C8 axial; S10 on C8 equatorial; N12 on C11 axial	10.42

O=C(Nc1cccnc1)[C@H]1CC[C@@H]2CCC[C@H]2C1

conformer	shape	relative energy (kJ/mol)
1	O1-C2-N3-C4 1°; C2-N3-C4-C5 1°; O1-C2-C10-C11 -62°; C2 on C10 equatorial; C14 on C13 equatorial; C16 on C17 equatorial	0.00
2	O1-C2-N3-C4 0°; C2-N3-C4-C5 -2°; O1-C2-C10-C11 -56°; C2 on C10 equatorial; C14 on C13 equatorial; C16 on C17 equatorial	0.00
3	O1-C2-N3-C4 0°; C2-N3-C4-C5 1°; O1-C2-C10-C11 117°; C2 on C10 equatorial; C14 on C13 equatorial; C16 on C17 equatorial	4.80
4	O1-C2-N3-C4 -2°; C2-N3-C4-C5 -176°; O1-C2-C10-C11 -54°; C2 on C10 equatorial; C14 on C13 equatorial; C16 on C17 equatorial	6.02